# Conformers, computed (gas phase, atoms numbered as in the SMILES, hydrogens last, from a machine-learned potential, ±0.004 eV)

## O=C(CCc1ccccc1)OO[N+](=O)[O-]

conformer: shape | ΔE (eV)
- 1: O1-C2-C3-C4 -40°; C2-C3-C4-C5 -67°; C3-C4-C5-C6 -81°; O1-C2-O11-O12 -5°; C2-O11-O12-N13 82° | 0.000
- 2: O1-C2-C3-C4 -36°; C2-C3-C4-C5 -68°; C3-C4-C5-C6 -82°; O1-C2-O11-O12 2°; C2-O11-O12-N13 -81° | 0.008
- 3: O1-C2-C3-C4 43°; C2-C3-C4-C5 67°; C3-C4-C5-C6 84°; O1-C2-O11-O12 -3°; C2-O11-O12-N13 81° | 0.009
- 4: O1-C2-C3-C4 -3°; C2-C3-C4-C5 179°; C3-C4-C5-C6 91°; O1-C2-O11-O12 3°; C2-O11-O12-N13 -82° | 0.030
- 5: O1-C2-C3-C4 71°; C2-C3-C4-C5 -178°; C3-C4-C5-C6 85°; O1-C2-O11-O12 2°; C2-O11-O12-N13 -80° | 0.038

## CCC/C=N/CS(C)(=O)=O

- 1: C1-C2-C3-C4 64°; C2-C3-C4-N5 -117°; C4-N5-C6-S7 -98°; N5-C6-S7-C8 -56° | 0.000
- 2: C1-C2-C3-C4 180°; C2-C3-C4-N5 2°; C4-N5-C6-S7 104°; N5-C6-S7-C8 59° | 0.029
- 3: C1-C2-C3-C4 -177°; C2-C3-C4-N5 -121°; C4-N5-C6-S7 100°; N5-C6-S7-C8 58° | 0.038
- 4: C1-C2-C3-C4 66°; C2-C3-C4-N5 -120°; C4-N5-C6-S7 106°; N5-C6-S7-C8 58° | 0.042
- 5: C1-C2-C3-C4 72°; C2-C3-C4-N5 7°; C4-N5-C6-S7 -102°; N5-C6-S7-C8 -58° | 0.044

## CC(=O)OCC(=O)/N=C/c1ccco1

- 1: C1-C2-O4-C5 173°; C2-O4-C5-C6 -70°; O4-C5-C6-O7 -7°; C5-C6-N8-C9 -146°; N8-C9-C10-C11 1° | 0.000
- 2: C1-C2-O4-C5 173°; C2-O4-C5-C6 -70°; O4-C5-C6-O7 -9°; C5-C6-N8-C9 -142°; N8-C9-C10-C11 -178° | 0.009
- 3: C1-C2-O4-C5 175°; C2-O4-C5-C6 -69°; O4-C5-C6-O7 -13°; C5-C6-N8-C9 -140°; N8-C9-C10-C11 -178° | 0.010
- 4: C1-C2-O4-C5 -179°; C2-O4-C5-C6 63°; O4-C5-C6-O7 -162°; C5-C6-N8-C9 -132°; N8-C9-C10-C11 1° | 0.030
- 5: C1-C2-O4-C5 177°; C2-O4-C5-C6 -63°; O4-C5-C6-O7 163°; C5-C6-N8-C9 129°; N8-C9-C10-C11 0° | 0.030

## CC(=O)OCC(=O)/N=C\c1ccco1

- 1: C1-C2-O4-C5 171°; C2-O4-C5-C6 -75°; O4-C5-C6-O7 5°; C5-C6-N8-C9 -103°; N8-C9-C10-C11 0° | 0.000
- 2: C1-C2-O4-C5 170°; C2-O4-C5-C6 -81°; O4-C5-C6-O7 5°; C5-C6-N8-C9 -97°; N8-C9-C10-C11 -179° | 0.049
- 3: C1-C2-O4-C5 -172°; C2-O4-C5-C6 78°; O4-C5-C6-O7 -6°; C5-C6-N8-C9 -97°; N8-C9-C10-C11 -9° | 0.092
- 4: C1-C2-O4-C5 -179°; C2-O4-C5-C6 68°; O4-C5-C6-O7 -166°; C5-C6-N8-C9 -125°; N8-C9-C10-C11 -7° | 0.093
- 5: C1-C2-O4-C5 -173°; C2-O4-C5-C6 77°; O4-C5-C6-O7 -4°; C5-C6-N8-C9 -97°; N8-C9-C10-C11 -176° | 0.108

## CC[C@](O)(Br)Oc1nnsn1

- 1: C1-C2-C3-O4 -59°; C2-C3-O4-H17 178°; C2-C3-O6-C7 -180°; C3-O6-C7-N8 21°; hydrogen bond O4-H···N8 1.95 Å | 0.000
- 2: C1-C2-C3-O4 56°; C2-C3-O4-H17 178°; C2-C3-O6-C7 -175°; C3-O6-C7-N8 -168°; hydrogen bond O4-H···N11 2.00 Å | 0.005
- 3: C1-C2-C3-O4 -177°; C2-C3-O4-H17 180°; C2-C3-O6-C7 -174°; C3-O6-C7-N8 -170°; hydrogen bond O4-H···N11 2.02 Å | 0.010
- 4: C1-C2-C3-O4 -59°; C2-C3-O4-H17 179°; C2-C3-O6-C7 -175°; C3-O6-C7-N8 -169°; hydrogen bond O4-H···N11 2.00 Å | 0.011
- 5: C1-C2-C3-O4 -67°; C2-C3-O4-H17 176°; C2-C3-O6-C7 61°; C3-O6-C7-N8 168° | 0.148

## C(=N/Cc1cccs1)/Oc1ccccc1

- 1: C1-N2-C3-C4 -81°; N2-C3-C4-C5 101°; N2-C1-O9-C10 160°; C1-O9-C10-C11 -44° | 0.000
- 2: C1-N2-C3-C4 -82°; N2-C3-C4-C5 101°; N2-C1-O9-C10 165°; C1-O9-C10-C11 139° | 0.000
- 3: C1-N2-C3-C4 -83°; N2-C3-C4-C5 109°; N2-C1-O9-C10 173°; C1-O9-C10-C11 -82° | 0.029
- 4: C1-N2-C3-C4 -77°; N2-C3-C4-C5 -41°; N2-C1-O9-C10 167°; C1-O9-C10-C11 135° | 0.036